## Computed enthalpies of isomers of C6H8N4O (gas phase, 298.15 K, ±0.2 kcal/mol)

| isomer | ΔH relative to the lowest isomer listed (kcal/mol) |
| --- | --- |
| NCc1cc(/C=N\O)cnn1 | 2.2 |
| NCc1cc(/C=N/O)cnn1 | 0.0 |